Computed isomers (isolated molecules, 298.15 K)

C18H35NO2Si (±1.3 kJ/mol)

| isomer | relative enthalpy (kJ/mol) |
| --- | --- |
| CC(C)(C[Si](C)(C)C)[C@@]12CCC[C@@H]1CC[C@](O)(/C=N/O)CC2 | 0 |
| CC(C)(C[Si](C)(C)C)[C@@]12CCC[C@@H]1CC[C@@](O)(/C=N\O)CC2 | 10 |
| CC(C)(C[Si](C)(C)C)[C@@]12CCC[C@@H]1CC[C@@](O)(/C=N/O)CC2 | 23 |
| CC(C)(C[Si](C)(C)C)[C@@]12CCC[C@H]1CC[C@@](O)(/C=N/O)CC2 | 50 |

C12H8F3N5O (±4 kJ/mol)

| isomer | relative enthalpy (kJ/mol) |
| --- | --- |
| FC(F)(F)c1noc(CCc2ccnc3cncnc23)n1 | 0 |
| FC(F)(F)c1cnncc1OCc1nccc2[nH]ncc12 | 85 |

C7H9NO5 (±2 kJ/mol)

| isomer | relative enthalpy (kJ/mol) |
| --- | --- |
| NC(=O)[C@@H]1C(=O)OC[C@H]1CC(=O)O | 0 |
| CC(=O)O[C@@H]1COC(=O)[C@H]1C(N)=O | 39 |
| CC(=O)C[C@@H]1C(=O)OC[C@@H]1[N+](=O)[O-] | 382 |
| CC(=O)C[C@@H]1COC(=O)[C@@H]1[N+](=O)[O-] | 399 |

C11H10N2 (±2 kJ/mol)

| isomer | relative enthalpy (kJ/mol) |
| --- | --- |
| N#CC/N=C/C=C/c1ccccc1 | 0 |
| N#C/C=C\C=N\Cc1ccccc1 | 4 |
| C#C/C=C\C=N\c1ccc(N)cc1 | 117 |
| C#CC/N=C/C=C/c1ccncc1 | 166 |

C6H13NOS (±1.7 kJ/mol)

| isomer | relative enthalpy (kJ/mol) |
| --- | --- |
| CCCC(=O)N(C)CS | 0 |
| CSCC(=O)CN(C)C | 89 |

C16H19N3OS (±1.3 kJ/mol)

| isomer | relative enthalpy (kJ/mol) |
| --- | --- |
| N#C[C@@]1(S)Cc2ccc(C(=O)N[C@H]3CCCNC3)cc2C1 | 0 |
| N#C[C@@]1(S)Cc2ccc(C(=O)N[C@@H]3CCCNC3)cc2C1 | 2 |